## Computed bond dissociation enthalpy by substituent (gas phase, 298.15 K, ±0.5 kcal/mol)

| substituent | molecule | product | bond dissociation enthalpy (kcal/mol) |
| --- | --- | --- | --- |
| dimethylamino | CN(C)CC(N)CC#N | [CH2]N(C)C + N#CC[CH]N | 75.6 |
| cyano | N#CCC(N)CC#N | [CH2]C#N + N#CC[CH]N | 76.3 |
| amino | N#CCC(N)CN | N#CC[CH]N + [CH2]N | 77.4 |
| mercapto | N#CCC(N)CS | N#CC[CH]N + [CH2]S | 77.7 |
| acetamido | CC(=O)NCC(N)CC#N | [CH2]NC(C)=O + N#CC[CH]N | 78.5 |
| acetyl | CC(=O)CC(N)CC#N | [CH2]C(C)=O + N#CC[CH]N | 78.9 |
| carboxy | N#CCC(N)CC(=O)O | N#CC[CH]N + [CH2]C(=O)O | 80.4 |
| methoxycarbonyl | COC(=O)CC(N)CC#N | [CH2]C(=O)OC + N#CC[CH]N | 80.6 |
| hydroxy | N#CCC(N)CO | N#CC[CH]N + [CH2]O | 82.3 |
| methyl | CCC(N)CC#N | [CH2]C + N#CC[CH]N | 82.8 |
| aminomethyl | N#CCC(N)CCN | N#CC[CH]N + [CH2]CN | 84.5 |
| fluoro | N#CCC(N)CF | N#CC[CH]N + [CH2]F | 84.9 |